Computed reaction thermochemistry (isolated molecules, 298.15 K, machine-learned potential, ±3 kJ/mol):

| reaction | type | reaction enthalpy (kJ/mol) | Gibbs energy of reaction (kJ/mol) |
| --- | --- | --- | --- |
| c1csc(C2CSCS2)c1 + OO = O=S1CSC(c2cccs2)C1 + O | oxidation of the sulfur atom with hydrogen peroxide | -218 | -212 |
| c1csc(C2CSCS2)c1 + O[N+](=O)[O-] = O=[N+]([O-])c1csc(C2CSCS2)c1 + O | nitration of the aromatic ring with nitric acid | -121 | -115 |
| c1csc(C2CSCS2)c1 + O[N+](=O)[O-] = O=[N+]([O-])c1ccc(C2CSCS2)s1 + O | nitration of the aromatic ring with nitric acid | -111 | -104 |
| c1csc(C2CSCS2)c1 + OO = O=S1CSCC1c1cccs1 + O | oxidation of the sulfur atom with hydrogen peroxide | -221 | -212 |